Acidities, computed (isolated molecules, 298.15 K, from a machine-learned potential, ±1.9 kJ/mol):

Cc1ccc(O)cc1:

{"ion_formed": "Cc1ccc([O-])cc1", "atom": "O", "deprotonation_enthalpy_kj_per_mol": 1467}

N#CNC(=S)N[N+](=O)[O-]:

{"ion_formed": "N#C[N-]C(=S)N[N+](=O)[O-]", "atom": "N", "deprotonation_enthalpy_kj_per_mol": 1288}
{"ion_formed": "N#CNC(=S)[N-][N+](=O)[O-]", "atom": "N", "deprotonation_enthalpy_kj_per_mol": 1289}

COCC(Cl)CO:

{"ion_formed": "COCC(Cl)C[O-]", "atom": "O", "deprotonation_enthalpy_kj_per_mol": 1529}

C=CC=CC(=C)CO:

{"ion_formed": "C=CC=CC(=C)C[O-]", "atom": "O", "deprotonation_enthalpy_kj_per_mol": 1548}

NCNC(=O)C(N)CF:

{"ion_formed": "NC[N-]C(=O)C(N)CF", "atom": "N", "deprotonation_enthalpy_kj_per_mol": 1463}
{"ion_formed": "NCNC(=O)[C-](N)CF", "atom": "C", "deprotonation_enthalpy_kj_per_mol": 1518}
{"ion_formed": "[NH-]C(CF)C(=O)NCN", "atom": "N", "deprotonation_enthalpy_kj_per_mol": 1564}
{"ion_formed": "[NH-]CNC(=O)C(N)CF", "atom": "N", "deprotonation_enthalpy_kj_per_mol": 1594}